Conformers, calculated (isolated molecules, atoms numbered as in the SMILES, hydrogens last, ±0.004 eV)

CN[C@H]1CC[C@H](S(C)(=O)=O)N(C(=O)OC(F)(F)F)[C@@]1(F)CO

{"conformer": "1", "shape": "C1-N2-C3-C4 65°; C5-C6-S7-C8 173°; C6-N11-C12-O13 -8°; N11-C12-O14-C15 179°; C12-O14-C15-F16 -61°; hydrogen bond O22-H···N2 2.11 Å", "delta_e_ev": 0.000}
{"conformer": "2", "shape": "C1-N2-C3-C4 130°; C5-C6-S7-C8 -159°; C6-N11-C12-O13 176°; N11-C12-O14-C15 178°; C12-O14-C15-F16 63°", "delta_e_ev": 0.143}
{"conformer": "3", "shape": "C1-N2-C3-C4 80°; C5-C6-S7-C8 -158°; C6-N11-C12-O13 180°; N11-C12-O14-C15 178°; C12-O14-C15-F16 62°", "delta_e_ev": 0.163}
{"conformer": "4", "shape": "C1-N2-C3-C4 75°; C5-C6-S7-C8 95°; C6-N11-C12-O13 5°; N11-C12-O14-C15 -179°; C12-O14-C15-F16 -60°", "delta_e_ev": 0.185}

CN[C@H]1CC[C@@H](S(C)(=O)=O)N(C(=O)OC(F)(F)F)[C@@]1(F)CO

{"conformer": "1", "shape": "C1-N2-C3-C4 164°; C5-C6-S7-C8 -122°; C6-N11-C12-O13 -8°; N11-C12-O14-C15 178°; C12-O14-C15-F16 62°; hydrogen bond O22-H···O9 1.90 Å", "delta_e_ev": 0.000}
{"conformer": "2", "shape": "C1-N2-C3-C4 69°; C5-C6-S7-C8 28°; C6-N11-C12-O13 158°; N11-C12-O14-C15 175°; C12-O14-C15-F16 -58°; hydrogen bond O22-H···O9 2.01 Å", "delta_e_ev": 0.180}
{"conformer": "3", "shape": "C1-N2-C3-C4 65°; C5-C6-S7-C8 -91°; C6-N11-C12-O13 157°; N11-C12-O14-C15 176°; C12-O14-C15-F16 -58°; hydrogen bond O22-H···N2 2.00 Å", "delta_e_ev": 0.198}
{"conformer": "4", "shape": "C1-N2-C3-C4 159°; C5-C6-S7-C8 -117°; C6-N11-C12-O13 -13°; N11-C12-O14-C15 178°; C12-O14-C15-F16 180°", "delta_e_ev": 0.200}
{"conformer": "5", "shape": "C1-N2-C3-C4 -26°; C5-C6-S7-C8 -174°; C6-N11-C12-O13 -8°; N11-C12-O14-C15 180°; C12-O14-C15-F16 -60°; hydrogen bond O22-H···N2 1.95 Å", "delta_e_ev": 0.248}

CN[C@H]1CC[C@H](S(N)(=O)=O)C1

{"conformer": "1", "shape": "C1-N2-C3-C4 171°; C5-C6-S7-N8 63°; C6-S7-N8-H22 -121°", "delta_e_ev": 0.000}
{"conformer": "2", "shape": "C1-N2-C3-C4 75°; C5-C6-S7-N8 -178°; C6-S7-N8-H22 120°", "delta_e_ev": 0.004}
{"conformer": "3", "shape": "C1-N2-C3-C4 77°; C5-C6-S7-N8 -57°; C6-S7-N8-H22 -119°", "delta_e_ev": 0.010}
{"conformer": "4", "shape": "C1-N2-C3-C4 171°; C5-C6-S7-N8 -58°; C6-S7-N8-H22 -118°", "delta_e_ev": 0.011}
{"conformer": "5", "shape": "C1-N2-C3-C4 174°; C5-C6-S7-N8 177°; C6-S7-N8-H22 121°", "delta_e_ev": 0.040}

CN[C@H]1CC[C@@H](S(N)(=O)=O)C1

{"conformer": "1", "shape": "C1-N2-C3-C4 65°; C5-C6-S7-N8 178°; C6-S7-N8-H22 -118°", "delta_e_ev": 0.000}
{"conformer": "2", "shape": "C1-N2-C3-C4 174°; C5-C6-S7-N8 56°; C6-S7-N8-H22 -120°", "delta_e_ev": 0.002}
{"conformer": "3", "shape": "C1-N2-C3-C4 71°; C5-C6-S7-N8 56°; C6-S7-N8-H22 -119°", "delta_e_ev": 0.004}
{"conformer": "4", "shape": "C1-N2-C3-C4 179°; C5-C6-S7-N8 -64°; C6-S7-N8-H22 -116°", "delta_e_ev": 0.006}
{"conformer": "5", "shape": "C1-N2-C3-C4 -180°; C5-C6-S7-N8 177°; C6-S7-N8-H22 116°", "delta_e_ev": 0.010}

CN[C@H]1CC[C@H](S(N)(=O)=O)C[C@@H](C(F)F)C1

{"conformer": "1", "shape": "C1-N2-C3-C4 80°; C5-C6-S7-N8 56°; C6-S7-N8-H27 119°; C11-C12-C13-F14 -178°", "delta_e_ev": 0.000}
{"conformer": "2", "shape": "C1-N2-C3-C4 77°; C5-C6-S7-N8 -70°; C6-S7-N8-H27 -105°; C11-C12-C13-F14 57°", "delta_e_ev": 0.017}
{"conformer": "3", "shape": "C1-N2-C3-C4 67°; C5-C6-S7-N8 176°; C6-S7-N8-H27 117°; C11-C12-C13-F14 71°", "delta_e_ev": 0.035}
{"conformer": "4", "shape": "C1-N2-C3-C4 68°; C5-C6-S7-N8 63°; C6-S7-N8-H27 112°; C11-C12-C13-F14 72°", "delta_e_ev": 0.035}
{"conformer": "5", "shape": "C1-N2-C3-C4 68°; C5-C6-S7-N8 -60°; C6-S7-N8-H27 -121°; C11-C12-C13-F14 72°", "delta_e_ev": 0.042}

CN[C@H]1CC[C@@H](S(N)(=O)=O)CS1

{"conformer": "1", "shape": "C1-N2-C3-C4 174°; C5-C6-S7-N8 -175°; C6-S7-N8-H23 112°; N2 on C3 axial; S7 on C6 equatorial", "delta_e_ev": 0.000}
{"conformer": "2", "shape": "C1-N2-C3-C4 174°; C5-C6-S7-N8 -178°; C6-S7-N8-H23 -119°", "delta_e_ev": 0.130}
{"conformer": "3", "shape": "C1-N2-C3-C4 173°; C5-C6-S7-N8 59°; C6-S7-N8-H23 119°", "delta_e_ev": 0.149}
{"conformer": "4", "shape": "C1-N2-C3-C4 -72°; C5-C6-S7-N8 -64°; C6-S7-N8-H23 -112°", "delta_e_ev": 0.172}
{"conformer": "5", "shape": "C1-N2-C3-C4 -61°; C5-C6-S7-N8 -72°; C6-S7-N8-H23 -108°; N2 on C3 equatorial; S7 on C6 axial", "delta_e_ev": 0.213}